Geometry, calculated (isolated molecules, Å, at the energy minimum)

**N[C@H]1C[C@H](S(N)(=O)=O)c2ncc3cnnc(CO)c3c21, C11H13N5O3S**

33
C11H13N5O3S
C 0.056 -0.119 -1.154
C -1.213 1.031 0.488
N -0.722 -0.944 -4.194
N 1.041 -0.811 -1.768
H -0.192 2.731 -0.037
H -0.880 -0.114 3.215
C 3.041 -1.633 1.226
H -0.777 1.359 -2.494
C 0.068 0.429 3.320
H -2.658 1.755 -1.004
O 0.441 0.477 4.668
C 0.980 -0.382 1.039
C -1.096 0.498 -1.904
N 3.100 -1.476 2.518
H -1.772 0.713 1.366
H -0.624 -0.181 -4.848
C -0.034 0.131 0.200
H -2.766 0.030 -0.638
H 1.250 -0.048 4.742
N -0.715 2.380 0.756
H -1.487 3.015 0.913
H 3.852 -2.196 0.781
H -0.081 1.439 2.934
S -1.853 -0.636 -3.065
C 1.985 -1.293 -0.989
C 2.003 -1.110 0.411
H 0.157 -1.225 -3.770
O -2.091 -1.845 -2.349
N 2.096 -0.785 3.131
C -2.078 0.863 -0.781
H 2.781 -1.854 -1.464
C 1.096 -0.269 2.465
O -2.908 0.071 -3.715

Rotational constants (GHz): 0.648, 0.206, 0.169

**N[C@H]1C[C@@H](S(N)(=O)=O)c2ncc3cnnc(CO)c3c21, C11H13N5O3S**

33
C11H13N5O3S
C -0.568 -1.023 -0.471
C -1.393 -1.733 1.508
C 0.098 0.191 -2.408
H 0.452 -3.645 -0.518
C -1.731 -0.131 3.351
H -0.792 0.509 -2.950
C -0.140 -1.235 -1.894
H 0.454 -4.235 -2.094
N 0.951 -3.695 -1.400
N 1.685 1.353 -0.788
H -0.423 3.288 0.308
O 1.713 -2.386 -3.335
O 2.270 -1.642 -1.028
H -0.196 2.040 -1.312
H -2.148 -0.913 3.974
C -0.066 3.130 1.330
H 1.634 2.457 0.699
S 1.358 -2.223 -1.964
C -0.749 0.617 1.269
H -1.783 -2.531 2.129
C -0.373 0.278 -0.057
H -0.877 -1.785 -2.478
C -1.287 -0.429 2.039
N -1.161 2.081 3.145
H 2.188 0.474 -0.706
H 2.134 1.888 -1.521
O 1.339 3.078 1.391
C -0.694 1.894 1.930
C 0.293 1.081 -1.157
H -0.393 3.970 1.937
N -1.045 -2.043 0.279
H 0.945 0.258 -3.088
N -1.693 1.061 3.877

Rotational constants (GHz): 0.625, 0.238, 0.191